## Bonds broken and formed, computed (gas phase, 298.15 K, bond dissociation enthalpies in kJ/mol, from a machine-learned potential, ±2 kJ/mol)

O=[N+]([O-])c1nnnn1CCO + C → C[N+](=O)[O-] + OCCn1cnnn1: ΔH -33.7 kJ/mol
  broken: N-C in O=[N+]([O-])c1nnnn1CCO 288.9, C-H in C 438.0
  formed: N-C in C[N+](=O)[O-] 253.2, C-H in OCCn1cnnn1 507.4

C1CN=NC1 + BrBr → BrC1CCN=N1 + Br: ΔH -45.2 kJ/mol
  broken: C-H in C1CN=NC1 358.9, Br-Br in BrBr 192.5
  formed: C-Br in BrC1CCN=N1 231.9, H-Br in Br 364.7

CC(=O)CC(C)=CS + N → CC(=CS)CN + CC=O: ΔH 70.0 kJ/mol
  broken: C-C in CC(=O)CC(C)=CS 282.5, N-H in N 448.6
  formed: C-N in CC(=CS)CN 288.2, C-H in CC=O 372.9